Fish of single atoms of N, N14, computed:

Start (Å):
N 2.68 0.51 -0.02
N 1.38 1.26 0.06
N 0.15 1.75 0.00
N -0.82 1.08 0.06
N -1.88 0.27 0.00
N -2.90 -0.65 -0.06
N -3.79 -1.36 -0.01
N -3.67 -0.00 -0.02
N -3.81 1.35 -0.03
N -2.83 0.63 0.08
N -0.84 -1.13 -0.06
N 0.30 -1.84 -0.05
N 1.32 -1.10 -0.04
N 2.67 -0.61 0.02

Relaxed: N7, N3 and 2 N2
Energy released: 55.1 eV, ±2%

Heated to 2200 K, 1.5 ps at each temperature: 2 N3 and 4 N2

---

House of single atoms of O, O16:

Start (Å):
O (-2.92, 0.09, -0.03); O (-1.52, 0.05, -0.05); O (-0.15, -0.05, -0.06); O (1.14, 0.03, -0.02); O (2.59, -0.06, -0.03); O (2.89, 0.95, -0.03); O (3.02, 2.37, -0.02); O (2.85, 3.77, 0.02); O (2.06, 4.75, 0.02); O (1.12, 5.78, 0.08); O (0.19, 6.62, -0.03); O (-0.81, 5.92, 0.04); O (-1.77, 5.00, -0.00); O (-2.88, 4.08, 0.04); O (-2.84, 2.81, -0.09); O (-2.84, 1.38, -0.02)

Relaxed: 4 O3 and 2 O2
Energy released: 32.5 eV, ±2%

Relaxed positions (Å):
O (-4.28, -0.67, -0.03); O (-3.06, -1.05, -0.04); O (0.13, -1.16, -0.05); O (1.31, -0.94, -0.02); O (4.46, -1.25, -0.06); O (4.41, -0.04, -0.05); O (4.35, 2.94, -0.03); O (4.48, 4.20, 0.02); O (3.41, 4.89, -0.01); O (1.35, 7.08, 0.11); O (0.34, 7.85, -0.00); O (-0.81, 7.31, 0.09); O (-3.08, 5.41, -0.02); O (-4.20, 4.81, 0.03); O (-4.19, 3.55, -0.13); O (-4.49, 0.58, -0.00)

Heated to 2200 K, 1.5 ps at each temperature: 3 O3, 3 O2 and O

---

Pair of linked rings of single atoms of C and F, C12F12:

Start (Å):
C (2.34, 0.03, 0.08); C (2.08, 1.16, 0.02); C (1.17, 1.92, -0.01); C (0.01, 2.33, 0.03); C (-1.38, 2.10, 0.00); C (-2.01, 1.03, -0.01); C (-2.39, 0.07, -0.10); C (-2.04, -1.11, 0.10); C (-1.31, -2.06, 0.06); C (-0.04, -2.31, -0.06); C (1.18, -2.09, 0.02); C (2.00, -1.19, -0.05); F (4.90, -0.04, 0.01); F (4.48, 0.03, 1.21); F (3.59, -0.03, 1.99); F (2.49, -0.01, 2.37); F (1.12, 0.06, 2.10); F (0.29, -0.00, 1.11); F (0.19, -0.01, -0.04); F (0.43, -0.00, -1.03); F (1.24, 0.03, -2.11); F (2.42, 0.07, -2.36); F (3.51, -0.07, -1.89); F (4.55, 0.00, -1.17)

Relaxed: C12 and 6 F2
Energy released: 8137 kJ/mol, ±2%

---

Snake of single atoms of H, O and Si, Si4H4O4:

Start (Å):
Si (-0.02, 0.08, 0.03); O (0.68, 1.05, 0.02); H (1.60, 1.70, 0.10); Si (2.53, 0.93, -0.08); O (3.31, -0.06, -0.08); H (3.90, -1.25, 0.01); Si (5.00, -1.64, -0.07); O (5.84, -0.71, -0.09); H (6.55, 0.40, -0.01); Si (7.24, 1.39, 0.01); O (8.31, 1.56, 0.08); H (9.06, 0.57, 0.04)

Relaxed: Si4H4O4
Energy released: 1185 kcal/mol, ±2%